**Calculated reaction enthalpies from bond strengths (gas phase, 298.15 K, bond dissociation enthalpies in kJ/mol, machine-learned potential, ±3 kJ/mol)**

O=[N+]([O-])CC=Cc1cccc(C2CC2)c1 + ClCl (chlorine) -> O=[N+]([O-])CC=Cc1cccc(Cl)c1 + ClC1CC1 (chlorocyclopropane)
Broken: C-C in O=[N+]([O-])CC=Cc1cccc(C2CC2)c1 472.8, Cl-Cl in ClCl (chlorine) 242.0
Formed: C-Cl in O=[N+]([O-])CC=Cc1cccc(Cl)c1 404.7, C-Cl in ClC1CC1 (chlorocyclopropane) 383.8
ΔH = 714.8 - 788.5 = -73.7 kJ/mol